# Bond dissociation enthalpies, computed (isolated molecules, 298.15 K, ±2 kJ/mol)

## N#CCC=Cc1ccccc1

bond: radicals formed, bond dissociation enthalpy (kJ/mol)
C-C: [C]#N + [CH2]C=Cc1ccccc1, 423.6
C-C: [CH2]C#N + [CH]=Cc1ccccc1, 393.3
C-C: [CH]=CCC#N + phenyl radical ([c]1ccccc1), 491.8
C-H: N#C[CH]C=Cc1ccccc1 + hydrogen atom ([H]), 323.2
C-H: N#CC[C]=Cc1ccccc1 + hydrogen atom ([H]), 460.7
C-H: N#CCC=[C]c1ccccc1 + hydrogen atom ([H]), 439.2
C-H: N#CCC=Cc1[c]cccc1 + hydrogen atom ([H]), 472.1
C-H: N#CCC=Cc1c[c]ccc1 + hydrogen atom ([H]), 471.3
C-H: N#CCC=Cc1cc[c]cc1 + hydrogen atom ([H]), 473.1

## Fc1cc(Cl)ccn1

C-F: fluorine atom ([F]) + Clc1c[c]ncc1, 526.9
C-Cl: Fc1c[c]ccn1 + chlorine atom ([Cl]), 402.3
C-H: Fc1[c]c(Cl)ccn1 + hydrogen atom ([H]), 488.8
C-H: Fc1cc(Cl)[c]cn1 + hydrogen atom ([H]), 487.4
C-H: Fc1cc(Cl)c[c]n1 + hydrogen atom ([H]), 456.2

## C=CCC(CF)=NO

C-C: vinyl radical ([CH]=C) + [CH2]C(CF)=NO, 364.9
C-C: allyl radical ([CH2]C=C) + ON=[C]CF, 353.2
C-C: C=CC[C]=NO + [CH2]F, 407.5
C-F: [CH2]C(CC=C)=NO + fluorine atom ([F]), 411.4
N-O: C=CCC(=[N])CF + hydroxyl radical ([OH]), 263.3
C-H: [CH]=CCC(CF)=NO + hydrogen atom ([H]), 465.8
C-H: C=[C]CC(CF)=NO + hydrogen atom ([H]), 454.0
C-H: C=C[CH]C(CF)=NO + hydrogen atom ([H]), 336.7
C-H: C=CCC([CH]F)=NO + hydrogen atom ([H]), 366.8
O-H: C=CCC(CF)=N[O] + hydrogen atom ([H]), 355.5

## O=C(O)c1ncc(Cc2nccc3c2CNCN3)cc1Br

C-O: O=[C]c1ncc(Cc2nccc3c2CNCN3)cc1Br + hydroxyl radical ([OH]), 464.1
C-C: O=[C]O + Brc1[c]ncc(Cc2nccc3c2CNCN3)c1, 413.9
C-C: O=C(O)c1nc[c]cc1Br + [CH2]c1nccc2c1CNCN2, 401.7
C-C: [CH2]c1cnc(C(=O)O)c(Br)c1 + [c]1nccc2c1CNCN2, 369.4
C-Br: O=C(O)c1[c]cc(Cc2nccc3c2CNCN3)cn1 + bromine atom ([Br]), 330.0
O-H: [O]C(=O)c1ncc(Cc2nccc3c2CNCN3)cc1Br + hydrogen atom ([H]), 462.8
C-H: O=C(O)c1n[c]c(Cc2nccc3c2CNCN3)cc1Br + hydrogen atom ([H]), 456.6
C-H: O=C(O)c1ncc([CH]c2nccc3c2CNCN3)cc1Br + hydrogen atom ([H]), 345.4
C-H: O=C(O)c1ncc(Cc2n[c]cc3c2CNCN3)cc1Br + hydrogen atom ([H]), 451.5
C-H: O=C(O)c1ncc(Cc2nc[c]c3c2CNCN3)cc1Br + hydrogen atom ([H]), 477.3
C-H: O=C(O)c1ncc(Cc2nccc3c2[CH]NCN3)cc1Br + hydrogen atom ([H]), 340.7
N-H: O=C(O)c1ncc(Cc2nccc3c2C[N]CN3)cc1Br + hydrogen atom ([H]), 410.5
C-H: O=C(O)c1ncc(Cc2nccc3c2CN[CH]N3)cc1Br + hydrogen atom ([H]), 382.0
N-H: O=C(O)c1ncc(Cc2nccc3c2CNC[N]3)cc1Br + hydrogen atom ([H]), 382.7
C-H: O=C(O)c1ncc(Cc2nccc3c2CNCN3)[c]c1Br + hydrogen atom ([H]), 480.7

## O=C1CCC(F)CC1[N+](=O)[O-]

C-F: O=C1CC[CH]CC1[N+](=O)[O-] + fluorine atom ([F]), 480.2
C-H: O=C1[CH]CC(F)CC1[N+](=O)[O-] + hydrogen atom ([H]), 387.3
C-H: O=C1C[CH]C(F)CC1[N+](=O)[O-] + hydrogen atom ([H]), 420.1
C-H: O=C1CC[C](F)CC1[N+](=O)[O-] + hydrogen atom ([H]), 420.4
C-H: O=C1CCC(F)[CH]C1[N+](=O)[O-] + hydrogen atom ([H]), 423.8
C-H: O=C1CCC(F)C[C]1[N+](=O)[O-] + hydrogen atom ([H]), 396.6
C-N: O=C1[CH]CC(F)CC1 + O=[N+][O-], 210.0

## NC(=O)CNCCO

C-N: amino radical ([NH2]) + O=[C]CNCCO, 416.5
C-C: N[C]=O + [CH2]NCCO, 339.8
C-N: [CH2]C(N)=O + [NH]CCO, 338.9
C-N: [NH]CC(N)=O + [CH2]CO, 352.4
C-C: [CH2]NCC(N)=O + [CH2]O, 341.9
C-O: [CH2]CNCC(N)=O + hydroxyl radical ([OH]), 399.9
N-H: [NH]C(=O)CNCCO + hydrogen atom ([H]), 474.1
C-H: NC(=O)[CH]NCCO + hydrogen atom ([H]), 363.2
N-H: NC(=O)C[N]CCO + hydrogen atom ([H]), 395.1
C-H: NC(=O)CN[CH]CO + hydrogen atom ([H]), 384.0
C-H: NC(=O)CNC[CH]O + hydrogen atom ([H]), 398.0
O-H: NC(=O)CNCC[O] + hydrogen atom ([H]), 443.7

## CCNC(=O)C(N)c1ccccc1

C-C: methyl radical ([CH3]) + [CH2]NC(=O)C(N)c1ccccc1, 349.2
C-N: ethyl radical ([CH2]C) + [NH]C(=O)C(N)c1ccccc1, 408.2
C-N: CC[NH] + NC([C]=O)c1ccccc1, 416.1
C-C: CCN[C]=O + N[CH]c1ccccc1, 295.5
C-N: CCNC(=O)[CH]c1ccccc1 + amino radical ([NH2]), 309.3
C-C: CCNC(=O)[CH]N + phenyl radical ([c]1ccccc1), 378.7
C-H: [CH2]CNC(=O)C(N)c1ccccc1 + hydrogen atom ([H]), 428.1
C-H: C[CH]NC(=O)C(N)c1ccccc1 + hydrogen atom ([H]), 388.0
N-H: CC[N]C(=O)C(N)c1ccccc1 + hydrogen atom ([H]), 455.8
C-H: CCNC(=O)[C](N)c1ccccc1 + hydrogen atom ([H]), 321.5
N-H: CCNC(=O)C([NH])c1ccccc1 + hydrogen atom ([H]), 422.4
C-H: CCNC(=O)C(N)c1[c]cccc1 + hydrogen atom ([H]), 474.8
C-H: CCNC(=O)C(N)c1c[c]ccc1 + hydrogen atom ([H]), 471.5
C-H: CCNC(=O)C(N)c1cc[c]cc1 + hydrogen atom ([H]), 472.2

## CC#CNC(N)=O

C-C: methyl radical ([CH3]) + [C]#CNC(N)=O, 468.0
C-N: [C]#CC + [NH]C(N)=O, 516.1
C-N: CC#C[NH] + N[C]=O, 326.4
C-N: CC#CN[C]=O + amino radical ([NH2]), 425.4
C-H: [CH2]C#CNC(N)=O + hydrogen atom ([H]), 374.6
N-H: CC#C[N]C(N)=O + hydrogen atom ([H]), 379.4
N-H: CC#CNC([NH])=O + hydrogen atom ([H]), 466.0